Relaxed molecules, calculated positions (Å). Atoms in the order of the SMILES, hydrogens last

**N#Cc1ccc(C2=C[C@H]2c2ccc(Cl)cc2)cc1**

{"atoms": ["N", "C", "C", "C", "C", "C", "C", "C", "C", "C", "C", "C", "C", "Cl", "C", "C", "C", "C", "H", "H", "H", "H", "H", "H", "H", "H", "H", "H"],
 "positions": [[2.862, 1.407, -5.613], [2.592, 1.082, -4.536], [2.26, 0.685, -3.198], [1.114, -0.077, -2.963], [0.797, -0.455, -1.668], [1.615, -0.077, -0.601], [1.265, -0.475, 0.741], [1.427, -0.438, 2.029], [0.232, -1.218, 1.54], [-1.15, -0.678, 1.687], [-2.219, -1.553, 1.878], [-3.519, -1.083, 2.017], [-3.751, 0.284, 1.964], [-5.366, 0.886, 2.14], [-2.705, 1.178, 1.771], [-1.413, 0.691, 1.634], [2.762, 0.687, -0.846], [3.086, 1.065, -2.136], [0.484, -0.363, -3.792], [-0.09, -1.041, -1.47], [1.944, -0.081, 2.901], [0.282, -2.304, 1.567], [-2.033, -2.618, 1.922], [-4.344, -1.763, 2.168], [-2.907, 2.238, 1.731], [-0.597, 1.386, 1.484], [3.395, 0.977, -0.019], [3.971, 1.654, -2.333]]}

**CCCC(=S)OCSC**

{"atoms": ["C", "C", "C", "C", "S", "O", "C", "S", "C", "H", "H", "H", "H", "H", "H", "H", "H", "H", "H", "H", "H"],
 "positions": [[-1.928, 0.16, 0.628], [-1.296, 0.052, 2.009], [0.179, 0.466, 2.024], [0.99, -0.387, 1.092], [1.357, -1.95, 1.372], [1.322, 0.308, -0.003], [1.997, -0.367, -1.071], [0.883, -1.248, -2.155], [0.101, 0.172, -2.944], [-1.439, -0.51, -0.079], [-1.849, 1.177, 0.242], [-2.983, -0.106, 0.664], [-1.369, -0.973, 2.373], [-1.832, 0.686, 2.718], [0.28, 1.508, 1.72], [0.581, 0.35, 3.029], [2.702, -1.089, -0.666], [2.507, 0.422, -1.615], [-0.608, -0.221, -3.668], [-0.434, 0.769, -2.21], [0.837, 0.783, -3.462]]}